# Heats of reaction, calculated (isolated molecules, 298.15 K, ±0.7 kcal/mol)

reaction,type,reaction enthalpy (kcal/mol)
COC(=O)CC(=O)N(C)CC(C)(C)C + C → CC(C)C + CCN(C)C(=O)CC(=O)OC,exchange of groups with methane,4.5
COC(=O)CC(=O)N(C)CC(C)(C)C + ClCl → COC(=O)CC(=O)N(C)C(Cl)C(C)(C)C + Cl,chlorination of a saturated carbon,-30.6
FC(F)(F)c1cscc1Cl + ClCl → FC(F)(F)c1c(Cl)csc1Cl + Cl,chlorination of the aromatic ring,-21.3
FC(F)(F)c1cscc1Cl + C → Cc1cscc1Cl + FC(F)F,exchange of groups with methane,1.8